Electron affinities of radicals, computed (isolated molecules, 298.15 K, machine-learned potential, ±2 kJ/mol)

radical               anion                electron affinity (kJ/mol)
COC1=N[N]C(C(C)C)=C1  COc1cc(C(C)C)[n-]n1  238